**Electron affinities of radicals, calculated (gas phase, 298.15 K, ±0.5 kcal/mol)**

| radical | anion | electron affinity (kcal/mol) |
| --- | --- | --- |
| [O]C(=O)C1CN=NN1 | O=C([O-])C1CN=NN1 | 95.4 |
| O=C(O)[C]1CN=NN1 | O=C(O)[C-]1CN=NN1 | 37.0 |
| O=C(O)C1CN=N[N]1 | O=C(O)C1CN=N[N-]1 | 69.5 |